Isomers, calculated (gas phase, 298.15 K, ±0.6 kcal/mol):

C10H12O:

isomer	enthalpy above the lowest of these (kcal/mol)
C#CC/C=C/C=C/CC(C)=O	48.8
C#C[C@H]1CC[C@H](C2CC2)C1=O	46.5
COc1cccc(C2CC2)c1	13.9
C=CCc1ccc(OC)cc1	8.9
CC[C@H]1O[C@@H]1c1ccccc1	7.5
C=C(C)c1ccc(OC)cc1	4.6
CC(C)=COc1ccccc1	2.1
C=CC[C@H](O)c1ccccc1	0.0

C8H9F2N3O:

isomer	enthalpy above the lowest of these (kcal/mol)
COCc1ncc2c(n1)N[C@H]2C(F)F	31.4
CN(CC(F)F)c1cnc(C=O)cn1	0.0